Computed torsional profiles (gas phase, the rest relaxed at each angle, atoms numbered as in the SMILES, hydrogens last, ±0.1 kcal/mol)

**C[P@@H][Si](C)(C)C**

| C1-P2-Si3-C4 angle (degrees) | torsional energy (kcal/mol) |
| --- | --- |
| -165 | 0.5 |
| -150 | 1.2 |
| -135 | 1.6 |
| -120 | 1.4 |
| -105 | 0.8 |
| -90 | 0.2 |
| -75 | 0.0 |
| -60 | 0.1 |
| -45 | 0.5 |
| -30 | 1.2 |
| -15 | 1.7 |
| 0 | 1.4 |
| 15 | 0.8 |
| 30 | 0.3 |
| 45 | 0.0 |
| 60 | 0.1 |
| 75 | 0.5 |
| 90 | 1.2 |
| 105 | 1.6 |
| 120 | 1.5 |
| 135 | 0.9 |
| 150 | 0.3 |
| 165 | 0.0 |
| 180 | 0.1 |

**C=C(C)[C@@H](C)C=O**

| C2-C4-C6-O7 angle (degrees) | torsional energy (kcal/mol) |
| --- | --- |
| -165 | 1.3 |
| -150 | 0.7 |
| -135 | 0.2 |
| -120 | 0.0 |
| -105 | 0.1 |
| -90 | 0.6 |
| -75 | 1.3 |
| -60 | 2.2 |
| -45 | 2.4 |
| -30 | 2.1 |
| -15 | 1.6 |
| 0 | 1.4 |
| 15 | 1.5 |
| 30 | 2.0 |
| 45 | 2.6 |
| 60 | 2.9 |
| 75 | 2.7 |
| 90 | 2.3 |
| 105 | 1.9 |
| 120 | 1.8 |
| 135 | 1.8 |
| 150 | 2.0 |
| 165 | 2.1 |
| 180 | 1.9 |

**CCC(Cl)CC**

| C1-C2-C3-Cl4 angle (degrees) | torsional energy (kcal/mol) |
| --- | --- |
| -165 | 0.7 |
| -150 | 1.5 |
| -135 | 2.8 |
| -120 | 3.6 |
| -105 | 3.2 |
| -90 | 1.8 |
| -75 | 0.4 |
| -60 | 0.0 |
| -45 | 0.8 |
| -30 | 2.5 |
| -15 | 4.4 |
| 0 | 5.5 |
| 15 | 4.4 |
| 30 | 2.5 |
| 45 | 0.8 |
| 60 | 0.0 |
| 75 | 0.4 |
| 90 | 1.8 |
| 105 | 3.2 |
| 120 | 3.6 |
| 135 | 2.8 |
| 150 | 1.5 |
| 165 | 0.7 |
| 180 | 0.8 |